Heart of single atoms of O, O20, computed

Start (Å):
O (0.01, 1.36, -0.13); O (0.54, 2.36, 0.05); O (1.57, 3.13, 0.01); O (2.77, 2.89, 0.03); O (3.80, 2.15, -0.04); O (4.05, 0.99, 0.03); O (3.76, -0.16, -0.02); O (2.96, -1.21, 0.08); O (1.99, -1.96, -0.03); O (0.98, -2.91, -0.01); O (0.20, -3.80, -0.01); O (-1.17, -2.74, -0.04); O (-2.11, -2.05, 0.01); O (-2.99, -1.26, 0.07); O (-3.69, -0.32, 0.03); O (-4.11, 1.05, 0.09); O (-3.90, 2.19, -0.06); O (-2.82, 3.03, 0.03); O (-1.61, 3.01, 0.03); O (-0.58, 2.42, 0.15)

Relaxed: 2 O3 and 7 O2 (oxygen)
Energy released: 1623 kcal/mol, ±2%

Heated to 2200 K, 1.5 ps at each temperature: 9 O2 (oxygen) and 2 O

Pair of linked rings of single atoms of C and N, C12N12

Start (Å):
C (2.59, -0.08, -0.06); C (2.17, 1.17, -0.06); C (1.28, 2.03, -0.05); C (-0.09, 2.53, 0.13); C (-1.38, 2.22, 0.01); C (-2.12, 1.28, -0.13); C (-2.50, -0.08, 0.07); C (-2.14, -1.26, -0.02); C (-1.30, -2.37, 0.07); C (0.02, -2.53, 0.01); C (1.30, -2.11, 0.02); C (2.23, -1.28, 0.07); N (5.38, 0.04, 0.06); N (4.87, -0.01, 1.22); N (3.87, 0.02, 2.20); N (2.65, 0.03, 2.55); N (1.37, 0.11, 2.26); N (0.53, 0.02, 1.22); N (0.12, 0.05, -0.17); N (0.35, -0.04, -1.39); N (1.39, -0.03, -2.35); N (2.61, 0.05, -2.47); N (3.85, 0.01, -2.01); N (4.79, -0.01, -1.26)

Relaxed: C12 and 2 N6
Energy released: 1981 kJ/mol, ±2%

Relaxed positions (Å):
C (2.75, 0.35, -0.04); C (2.43, 1.50, 0.24); C (1.37, 2.32, 0.54); C (0.19, 2.60, 0.71); C (-1.09, 2.12, 0.71); C (-1.97, 1.27, 0.58); C (-2.18, -0.04, 0.27); C (-1.87, -1.19, -0.04); C (-0.80, -2.00, -0.31); C (0.38, -2.32, -0.46); C (1.65, -1.82, -0.43); C (2.53, -0.98, -0.31); N (5.42, 0.71, 3.69); N (4.41, 0.26, 3.44); N (3.39, -0.39, 3.14); N (2.25, 0.47, 3.37); N (1.25, -0.07, 2.86); N (0.27, -0.46, 2.44); N (-0.11, 0.87, -2.15); N (0.58, 0.21, -2.77); N (1.21, -0.60, -3.48); N (2.59, -0.17, -3.51); N (3.25, -1.08, -4.05); N (3.96, -1.82, -4.53)

Heated to 2200 K, 1.5 ps at each temperature: C12 and 6 N2 (nitrogen)

Stick-man of single atoms of H and N, H9N9

Start (Å):
H 0.39 0.91 -0.16
H -0.44 0.79 -0.04
H -0.93 0.09 0.02
H -0.41 -0.75 -0.05
H 0.40 -0.82 -0.07
N -0.05 -2.07 -0.05
N -0.02 -2.93 0.04
N -0.01 -3.83 -0.08
H -2.30 -0.98 -0.04
H -1.40 -1.51 -0.01
H 1.23 -1.50 0.03
H 2.21 -1.01 0.06
N -1.55 -6.55 0.02
N -1.14 -5.78 -0.03
N -0.75 -4.93 0.01
N 0.69 -5.06 -0.10
N 1.21 -5.76 -0.09
N 1.58 -6.47 0.08

Relaxed: N6, HN3 and 4 H2
Energy released: 8282 kJ/mol, ±2%

Relaxed positions (Å):
H 0.95 3.53 0.28
H 0.37 3.88 -0.03
H -1.02 1.44 0.36
H -1.59 1.00 0.17
H -0.23 -0.99 -0.04
N -0.79 -1.79 -0.30
N -0.05 -2.76 -0.52
N 0.49 -3.73 -0.75
H -4.16 -0.78 -0.20
H -3.50 -1.12 -0.24
H 2.32 -1.18 0.17
H 2.11 -1.05 0.87
N -0.01 -7.59 -0.29
N -0.79 -6.68 0.04
N -1.61 -5.93 0.27
N 1.30 -7.26 0.21
N 2.07 -8.18 -0.11
N 2.87 -8.95 -0.34

Heated to 2200 K, 1.5 ps at each temperature: HN3, 4 H2 (hydrogen) and 3 N2

Table of single atoms of H, O and S, H6S8O7

Start (Å):
S (-2.47, -1.68, -0.00); O (-1.32, -1.62, -0.05); S (0.97, -1.62, 0.00); O (2.21, -1.75, -0.10); H (2.49, -0.68, -0.01); S (2.46, 0.44, 0.04); O (2.35, 1.68, -0.02); H (1.37, 1.73, -0.03); S (0.10, 1.67, -0.04); O (-1.14, 1.68, 0.03); H (-2.22, 1.65, 0.10); S (-2.54, 0.73, -0.02); O (-2.50, -0.44, 0.02); H (-2.47, -1.57, -1.28); S (-2.50, -1.78, -2.44); O (-2.46, 1.58, -1.24); H (-2.42, 1.60, -2.49); S (2.53, -1.60, -1.21); O (2.37, -1.71, -2.43); H (2.50, 1.60, -1.28); S (2.42, 1.76, -2.47)

Relaxed: H2S3O3, H2S3O, H2SO and SO2
Energy released: 91.9 eV, ±2%

Relaxed positions (Å):
S (-1.78, -2.44, 1.24); O (-1.51, -1.49, 2.27); S (0.99, -1.47, -0.25); O (1.72, -2.01, 1.14); H (2.02, -1.23, 1.62); S (3.69, 0.29, -0.08); O (3.06, 1.60, -0.79); H (2.10, 1.70, -0.61); S (-0.20, 1.94, -2.21); O (0.41, 1.89, -0.86); H (-4.18, 2.15, 0.28); S (-2.99, 1.57, 0.10); O (-2.81, -2.14, 0.28); H (-1.85, -0.00, -2.14); S (-0.68, -0.02, -2.82); O (-3.49, 0.34, -0.92); H (-3.54, -0.46, -0.38); S (2.88, -1.25, -1.28); O (2.59, -0.68, -2.61); H (2.03, 1.17, -3.23); S (1.30, 2.23, -3.63)